**Proton affinities (calculated, gas phase, 298.15 K, ±0.02 eV)**

CP(C)(=O)CN:

ion formed	atom	proton affinity (eV)
CP(C)(=[OH+])CN	O	9.692
CP(C)(=O)C[NH3+]	N	9.618

CP(C)(=O)CS(C)(=O)=O:

ion formed	atom	proton affinity (eV)
CP(C)(=[OH+])CS(C)(=O)=O	O	9.481